**Computed tautomeric equilibria (gas phase, 298.15 K, from a machine-learned potential, ±0.014 eV)**

tautomer A: tautomer B | ΔH (A to B) (eV) | ΔG (A to B) (eV) | B at equilibrium (%)
COC(O)=CF: COC(=O)CF | -1.158 | -1.187 | >99
COC(O)=C[SiH3]: COC(=O)C[SiH3] | -0.954 | -0.959 | >99
COC=C(O)C(=O)O: COCC(=O)C(=O)O | 0.009 | -0.005 | 55
COCC(O)=CF: COCC(=O)CF | -0.352 | -0.360 | >99
COC=C(O)CF: COCC(=O)CF | -0.223 | -0.220 | >99
COCC=CO: COCCC=O | -0.267 | -0.309 | >99
CP(C)C(O)=CC=O: CP(C)C(=O)CC=O | 0.141 | 0.069 | 6
CP(C)C(=O)C=CO: CP(C)C(=O)CC=O | 0.196 | 0.139 | <1